# Binding of pairs of molecules (calculated, isolated molecules, best geometry found, against the relaxed molecules far apart, ±0.1 kcal/mol)

| pair | interaction energy (kcal/mol) | closest contact |
| --- | --- | --- |
| O/N=C(/Cl)CS with N#Cc1ccccc1 | -9.3 | H···N 1.92 Å |
| N=C(CN)CO with CF | -5.4 | H···F 2.46 Å |
| C=C=CCC=O with C | -1.8 | H···H 2.75 Å |
| CO[C@@H](O)C[SiH3] with C1CO1 | -8.4 | H···O 1.90 Å |

23
O/N=C(/Cl)CS and N#Cc1ccccc1, interaction energy -9.3 kcal/mol
O -0.1147 -0.5305 -2.8450
N -0.8177 -0.6205 -1.6484
C -1.9803 -1.1027 -1.8448
Cl -2.9904 -1.2178 -0.4507
C -2.5524 -1.5300 -3.1526
S -3.2416 -0.1197 -4.0700
H 0.7455 -0.1850 -2.5545
H -1.7778 -2.0068 -3.7461
H -3.3750 -2.2213 -2.9967
H -2.0674 0.5023 -4.2267
N 2.1524 0.4797 -1.4338
C 1.9185 0.5527 -0.3024
C 1.6197 0.6380 1.0969
C 0.3344 0.3187 1.5397
C 0.0507 0.3994 2.8963
C 1.0358 0.7927 3.7970
C 2.3140 1.1099 3.3471
C 2.6131 1.0342 1.9943
H -0.4123 0.0113 0.8214
H -0.9402 0.1531 3.2493
H 0.8080 0.8519 4.8516
H 3.0768 1.4147 4.0483
H 3.6008 1.2759 1.6299

19
N=C(CN)CO and CF, interaction energy -5.4 kcal/mol
N -0.4457 -1.5518 0.0473
C -0.4443 -0.5003 -0.6632
C -1.4686 0.6044 -0.5710
N -2.2032 0.5133 0.6810
C 0.6639 -0.3312 -1.6651
O 1.5761 -1.3944 -1.6134
H -1.2436 -1.5268 0.6829
H -2.1679 0.4839 -1.4011
H -0.9576 1.5606 -0.7199
H -1.6428 0.9019 1.4286
H -3.0588 1.0462 0.6336
H 1.1770 0.6136 -1.4572
H 0.2278 -0.2431 -2.6669
H 1.1863 -2.0221 -0.9856
C 1.8151 0.3219 1.6678
F 0.7942 1.2400 1.4254
H 2.2869 0.0704 0.7219
H 2.5278 0.7819 2.3463
H 1.3776 -0.5684 2.1086

17
C=C=CCC=O and C, interaction energy -1.8 kcal/mol
C -1.1998 2.4591 0.0477
C -0.5036 1.5928 0.7362
C 0.1931 0.7128 1.4053
C 1.3513 -0.0321 0.8131
C 1.2636 -1.5240 1.0031
O 0.4084 -2.0838 1.6422
H -0.9330 3.5066 0.0341
H -2.0657 2.1462 -0.5198
H -0.0769 0.4868 2.4292
H 1.4488 0.1718 -0.2547
H 2.2980 0.2803 1.2686
H 2.0698 -2.1025 0.5167
C -0.8510 -1.1218 -1.8235
H -1.6123 -1.4784 -2.5114
H -0.6128 -0.0861 -2.0514
H -1.2183 -1.1926 -0.8035
H 0.0404 -1.7348 -1.9320